# Bonds broken and formed (calculated, gas phase, 298.15 K, bond dissociation enthalpies in kJ/mol, from a machine-learned potential, ±2 kJ/mol)

C#CCOC(=O)NCC(C)C + methane (C) -> C#CCOC(=O)NC + isobutane (CC(C)C): ΔH 21.4 kJ/mol
  broken: N-C in C#CCOC(=O)NCC(C)C 408.8, C-H in methane (C) 438.0
  formed: N-C in C#CCOC(=O)NC 399.6, C-H in isobutane (CC(C)C) 425.8